Conformers of CSc1cncnc1N(C)C, calculated (gas phase, atoms numbered as in the SMILES, hydrogens last, from a machine-learned potential, ±0.1 kcal/mol)

conformer	shape	ΔE (kcal/mol)
1	C1-S2-C3-C4 123°; N7-C8-N9-C10 -5°	0.00
2	C1-S2-C3-C4 84°; N7-C8-N9-C10 2°	1.79